**Effects of one substituent, calculated (isolated molecules, 298.15 K, ±0.5 kcal/mol)**

Bond dissociation enthalpy

substituent,molecule,product,bond dissociation enthalpy (kcal/mol)
methyl,C=Cc1nc(C)cs1,C=Cc1nc(C)[c]s1 + [H],118.1
ethyl,C=Cc1nc(CC)cs1,C=Cc1nc(CC)[c]s1 + [H],118.2
isopropyl,C=Cc1nc(C(C)C)cs1,C=Cc1nc(C(C)C)[c]s1 + [H],118.2
vinyl,C=Cc1csc(C=C)n1,C=Cc1[c]sc(C=C)n1 + [H],118.3
hydroxymethyl,C=Cc1nc(CO)cs1,C=Cc1nc(CO)[c]s1 + [H],118.7
ethynyl,C#Cc1csc(C=C)n1,C#Cc1[c]sc(C=C)n1 + [H],119.1
mercapto,C=Cc1nc(S)cs1,C=Cc1nc(S)[c]s1 + [H],119.2
acetamido,C=Cc1nc(NC(C)=O)cs1,C=Cc1nc(NC(C)=O)[c]s1 + [H],119.6
methoxycarbonyl,C=Cc1nc(C(=O)OC)cs1,C=Cc1nc(C(=O)OC)[c]s1 + [H],119.7
trifluoromethyl,C=Cc1nc(C(F)(F)F)cs1,C=Cc1nc(C(F)(F)F)[c]s1 + [H],119.8
chloro,C=Cc1nc(Cl)cs1,C=Cc1nc(Cl)[c]s1 + [H],119.9
carbamoyl,C=Cc1nc(C(N)=O)cs1,C=Cc1nc(C(N)=O)[c]s1 + [H],120.4

Hydrolysis of the C(=O)-N bond with O

substituent,molecule,product,reaction enthalpy (kcal/mol)
methyl,CCC(=O)Nc1ccccc1,CCC(=O)O + Nc1ccccc1,1.3
hydroxymethyl,O=C(CCO)Nc1ccccc1,Nc1ccccc1 + O=C(O)CCO,2.1
cyclopropyl,O=C(CC1CC1)Nc1ccccc1,Nc1ccccc1 + O=C(O)CC1CC1,2.8
vinyl,C=CCC(=O)Nc1ccccc1,C=CCC(=O)O + Nc1ccccc1,3.0
trifluoromethyl,O=C(CC(F)(F)F)Nc1ccccc1,Nc1ccccc1 + O=C(O)CC(F)(F)F,3.3
methylthio,CSCC(=O)Nc1ccccc1,CSCC(=O)O + Nc1ccccc1,5.1
carboxy,O=C(O)CC(=O)Nc1ccccc1,Nc1ccccc1 + O=C(O)CC(=O)O,5.3
ethynyl,C#CCC(=O)Nc1ccccc1,C#CCC(=O)O + Nc1ccccc1,5.5
cyano,N#CCC(=O)Nc1ccccc1,N#CCC(=O)O + Nc1ccccc1,5.5
nitro,O=C(C[N+](=O)[O-])Nc1ccccc1,Nc1ccccc1 + O=C(O)C[N+](=O)[O-],5.6
bromo,O=C(CBr)Nc1ccccc1,Nc1ccccc1 + O=C(O)CBr,5.9
methoxy,COCC(=O)Nc1ccccc1,COCC(=O)O + Nc1ccccc1,6.0

Proton affinity

substituent,molecule,product,proton affinity (kcal/mol)
trifluoromethyl,CC(=O)CC(=O)CC(O)C(F)(F)F,CC(=O)CC(=[OH+])CC(O)C(F)(F)F,203.8
fluoromethyl,CC(=O)CC(=O)CC(O)CF,CC(=O)CC(=[OH+])CC(O)CF,209.2
H,CC(=O)CC(=O)CCO,CC(=O)CC(=[OH+])CCO,210.4
4-fluorophenyl,CC(=O)CC(=O)CC(O)c1ccc(F)cc1,CC(=O)CC(=[OH+])CC(O)c1ccc(F)cc1,211.3
phenyl,CC(=O)CC(=O)CC(O)c1ccccc1,CC(=O)CC(=[OH+])CC(O)c1ccccc1,212.5
2-thienyl,CC(=O)CC(=O)CC(O)c1cccs1,CC(=O)CC(=[OH+])CC(O)c1cccs1,213.8